Isomers (computed, gas phase, 298.15 K, machine-learned potential, ±0.9 kJ/mol)

C8H15FO:

isomer: relative enthalpy (kJ/mol)
- CC(C)[C@H]1CCC[C@@H](F)O1: 9
- CC(C)[C@H]1CCC[C@H](F)O1: 0

C10H11NOS:

- O=C1[C@H](S)CC[C@H]1c1ccncc1: 4
- O=C1[C@@H](S)CC[C@H]1c1ccncc1: 0

C9H11BrF3N3O:

- C[C@](CBr)(c1cn[nH]c1)[C@@H](/C=N/O)C(F)(F)F: 1
- C[C@](CBr)(c1cn[nH]c1)[C@@H](/C=N\O)C(F)(F)F: 3
- C[C@](CBr)(c1cn[nH]c1)[C@H](/C=N/O)C(F)(F)F: 0
- C[C@](CBr)(c1cn[nH]c1)[C@H](/C=N\O)C(F)(F)F: 2

C5H6ClNO2:

- NC(=O)/C=C\[C@H](Cl)C=O: 2
- NC(=O)/C=C/[C@H](Cl)C=O: 0

C2H5NS2:

- S[C@H]1C[N@@]1S: 0
- S[C@H]1C[N@]1S: 5

C15H14O:

- C(=C(/c1ccco1)C1CC1)/c1ccccc1: 11
- C(=C(\c1ccco1)C1CC1)/c1ccccc1: 0

C12H21NO:

- CN1CC[C@H]2CCCCCC[C@]21C=O: 7
- CN1CC[C@H]2CCCCCC[C@@]21C=O: 0

C5H10N2O2Si:

- NC[C@H]1C(=O)NC(=O)[C@H]1[SiH3]: 0
- NC[C@H]1C(=O)NC(=O)[C@@H]1[SiH3]: 1